Calculated dissociation curves (isolated molecules, molecules kept rigid in the shapes that they have in contact, zero with the same shapes far apart, machine-learned potential, ±0.4 kJ/mol)

FCC1C=C1 and CO (methanol), C···O:

distance (Å): energy (kJ/mol)
- 2.66: -16.6
- 2.86: -24.4
- 3.06: -26.2
- 3.26: -25.0
- 3.46: -22.6
- 3.76: -18.2
- 4.06: -14.1
- 4.56: -9.0
- 5.06: -5.7
- 6.06: -2.4
- 7.06: -1.1
- 9.06: -0.3

Fc1ccccc1 (fluorobenzene) and c1ccc2ccccc2c1 (naphthalene), C···C:

- 2.91: -7.7
- 3.11: -18.9
- 3.31: -21.6
- 3.51: -20.3
- 3.71: -17.6
- 4.01: -13.1
- 4.31: -9.4
- 4.81: -5.1
- 5.31: -2.8
- 6.31: -1.0
- 7.31: -0.4
- 9.31: 0.0

C1CO1 (ethylene oxide) and C[N+](=O)[O-] (nitromethane), O···N:

- 2.50: -12.1
- 2.70: -24.6
- 2.90: -27.4
- 3.10: -25.9
- 3.30: -22.8
- 3.60: -17.8
- 3.90: -13.6
- 4.40: -8.6
- 4.90: -5.7
- 5.90: -2.8
- 6.90: -1.6
- 8.90: -0.7

CC#C[C@@H](F)Cl and CCO (ethanol), C···H:

- 1.94: -7.1
- 2.14: -17.0
- 2.34: -19.1
- 2.54: -17.9
- 2.74: -15.4
- 3.04: -11.3
- 3.34: -8.0
- 3.84: -4.3
- 4.34: -2.3
- 5.34: -0.7
- 6.34: -0.2
- 8.34: 0.0

O=[N+]([O-])CC=S and C1CO1 (ethylene oxide), N···O:

- 2.48: -14.1
- 2.68: -26.8
- 2.88: -29.6
- 3.08: -28.1
- 3.28: -24.8
- 3.58: -19.5
- 3.88: -14.9
- 4.38: -9.6
- 4.88: -6.3
- 5.88: -3.1
- 6.88: -1.7
- 8.88: -0.7

C (methane) and c1ccncc1 (pyridine), C···C:

- 3.35: -2.3
- 3.55: -5.0
- 3.75: -5.6
- 3.95: -5.3
- 4.15: -4.6
- 4.45: -3.5
- 4.75: -2.5
- 5.25: -1.4
- 5.75: -0.8
- 6.75: -0.3
- 7.75: -0.1
- 9.75: 0.0